Deprotonation enthalpies of CN(C)c1cnc(O)nc1 (calculated, gas phase, 298.15 K, ±2 kJ/mol)

| ion formed | atom | deprotonation enthalpy (kJ/mol) |
| --- | --- | --- |
| CN(C)c1cnc([O-])nc1 | O | 1441.9 |